## Reaction energies (calculated, gas phase, 298.15 K, ±2 kJ/mol)

reaction	type	reaction enthalpy (kJ/mol)
CC(=O)NC(C)O + C = CC + CC(O)NC=O	exchange of groups with methane	39
CC(=O)NC(C)O + ClCl = CC(=O)NC(O)CCl + Cl	chlorination of a saturated carbon	-113
CC(=O)NC(C)O = C=CNC(C)=O + O	loss of water	64
CC(=O)NC(C)O = CC(=O)NC(C)=O + [H][H]	loss of hydrogen from the alcohol	40
CC(=O)NC(C)O + ClCl = CC(=O)NC(C)(O)Cl + Cl	chlorination of a saturated carbon	-137
CC(=O)NC(C)O + O = CC(=O)O + CC(N)O	hydrolysis of the C(=O)-N bond	26
C[N+]([O-])=Cc1ccco1 + O[N+](=O)[O-] = C[N+]([O-])=Cc1cc([N+](=O)[O-])co1 + O	nitration of the aromatic ring with nitric acid	-111
C[N+]([O-])=Cc1ccco1 + ClCl = C[N+]([O-])=Cc1occc1Cl + Cl	chlorination of the aromatic ring	-85
C[N+]([O-])=Cc1ccco1 + C = C=[N+](C)[O-] + Cc1ccco1	exchange of groups with methane	44
C[N+]([O-])=Cc1ccco1 + O[N+](=O)[O-] = C[N+]([O-])=Cc1ccc([N+](=O)[O-])o1 + O	nitration of the aromatic ring with nitric acid	-107
C[N+]([O-])=Cc1ccco1 + ClCl = [O-][N+](=Cc1ccco1)CCl + Cl	chlorination of a saturated carbon	-102